Isomers, calculated (gas phase, 298.15 K):

**C12H13F3NOP (±0.8 kcal/mol)**

{"isomer": "CP(C)[C@@H]1NC(=O)[C@H]1c1ccc(C(F)(F)F)cc1", "enthalpy_above_the_lowest_of_these_kcal_per_mol": 0.0}
{"isomer": "CP(C)[C@@](O)(C#N)Cc1ccc(C(F)(F)F)cc1", "enthalpy_above_the_lowest_of_these_kcal_per_mol": 1.5}
{"isomer": "CP(C)C[C@@](O)(C#N)c1ccc(C(F)(F)F)cc1", "enthalpy_above_the_lowest_of_these_kcal_per_mol": 2.0}
{"isomer": "CP(C)/C=N/C(=O)Cc1ccc(C(F)(F)F)cc1", "enthalpy_above_the_lowest_of_these_kcal_per_mol": 2.9}

**C9H10NOPS (±0.2 kcal/mol)**

{"isomer": "C[S@@](=O)[P@H]Cc1ccc(C#N)cc1", "enthalpy_above_the_lowest_of_these_kcal_per_mol": 0.0}
{"isomer": "C[S@@](=O)[P@@H]Cc1ccc(C#N)cc1", "enthalpy_above_the_lowest_of_these_kcal_per_mol": 0.7}

**C9H12N2O2 (±0.6 kcal/mol)**

{"isomer": "NCN(Cc1ccccc1)C(=O)O", "enthalpy_above_the_lowest_of_these_kcal_per_mol": 0.0}
{"isomer": "NC[C@@H](O)NC(=O)c1ccccc1", "enthalpy_above_the_lowest_of_these_kcal_per_mol": 3.2}
{"isomer": "CC(C)N(C(=O)O)c1ccncc1", "enthalpy_above_the_lowest_of_these_kcal_per_mol": 3.8}
{"isomer": "Nc1cccc(C(=O)NCCO)c1", "enthalpy_above_the_lowest_of_these_kcal_per_mol": 6.4}
{"isomer": "N[C@@H](CO)NC(=O)c1ccccc1", "enthalpy_above_the_lowest_of_these_kcal_per_mol": 7.7}
{"isomer": "CO[C@@H](N)NC(=O)c1ccccc1", "enthalpy_above_the_lowest_of_these_kcal_per_mol": 13.0}
{"isomer": "COCNC(=O)c1cccc(N)c1", "enthalpy_above_the_lowest_of_these_kcal_per_mol": 14.9}
{"isomer": "C#CN1CC[C@@H](NC(C)=O)CC1=O", "enthalpy_above_the_lowest_of_these_kcal_per_mol": 44.2}
{"isomer": "C#CC[C@@H]1C(=O)NC(=O)[C@H]1N(C)C", "enthalpy_above_the_lowest_of_these_kcal_per_mol": 46.9}
{"isomer": "CN(C)[C@@H]1C(=O)N[C@H]1c1ccco1", "enthalpy_above_the_lowest_of_these_kcal_per_mol": 51.8}
{"isomer": "C#C[C@@H]1CCN(NC(C)=O)C(=O)C1", "enthalpy_above_the_lowest_of_these_kcal_per_mol": 56.3}
{"isomer": "CN(C)[C@@H](c1ccccc1)[N+](=O)[O-]", "enthalpy_above_the_lowest_of_these_kcal_per_mol": 86.8}

**C14H21FN2O4Si (±0.3 kcal/mol)**

{"isomer": "CCOc1nc(F)cc([C@@H](C=O)CO/C=N/O)c1[Si](C)(C)C", "enthalpy_above_the_lowest_of_these_kcal_per_mol": 0.0}
{"isomer": "CCOc1nc(F)cc([C@@H](C=O)CO/C=N\\O)c1[Si](C)(C)C", "enthalpy_above_the_lowest_of_these_kcal_per_mol": 2.7}

**C6H9ClO2 (±0.19 kcal/mol)**

{"isomer": "ClC/C=C/OC[C@@H]1CO1", "enthalpy_above_the_lowest_of_these_kcal_per_mol": 0.0}
{"isomer": "ClC/C=C\\OC[C@@H]1CO1", "enthalpy_above_the_lowest_of_these_kcal_per_mol": 0.1}

**C14H19N5O2S (±0.3 kcal/mol)**

{"isomer": "OC[C@@H]1C[C@]2(/C=N/O)CCCC[C@@]2(/N=N/c2ccncn2)S1", "enthalpy_above_the_lowest_of_these_kcal_per_mol": 0.0}
{"isomer": "OC[C@@H]1C[C@@]2(/C=N/O)CCCC[C@]2(/N=N/c2ccncn2)S1", "enthalpy_above_the_lowest_of_these_kcal_per_mol": 4.2}
{"isomer": "OC[C@@H]1C[C@@]2(/C=N\\O)CCCC[C@]2(/N=N/c2ccncn2)S1", "enthalpy_above_the_lowest_of_these_kcal_per_mol": 4.8}

**C8H7NO (±0.2 kcal/mol)**

{"isomer": "C#CC[C@@H](C=O)/C=C\\C#N", "enthalpy_above_the_lowest_of_these_kcal_per_mol": 0.0}
{"isomer": "C#CC[C@@H](C=O)/C=C/C#N", "enthalpy_above_the_lowest_of_these_kcal_per_mol": 0.6}

**C11H14ClOP (±0.6 kcal/mol)**

{"isomer": "CP(C)CC(=O)Cc1ccc(Cl)cc1", "enthalpy_above_the_lowest_of_these_kcal_per_mol": 0.0}
{"isomer": "CP(C)[C@@H]1O[C@@H](Cl)Cc2ccccc21", "enthalpy_above_the_lowest_of_these_kcal_per_mol": 2.0}
{"isomer": "CP(C)/C=C/[C@@H](O)c1ccc(Cl)cc1", "enthalpy_above_the_lowest_of_these_kcal_per_mol": 17.2}